# Calculated bonds broken and formed (isolated molecules, 298.15 K, bond dissociation enthalpies in kJ/mol, machine-learned potential, ±2 kJ/mol)

NCc1cnc(O)cn1 + O (water) → OO (hydrogen peroxide) + NCc1cnccn1
Broken: O-C in NCc1cnc(O)cn1 475.7, O-H in O (water) 496.4
Formed: O-O in OO (hydrogen peroxide) 209.5, C-H in NCc1cnccn1 448.6
ΔH = 972.1 - 658.1 = 314.0 kJ/mol

COCCC(=O)C(=O)CCCl + OO (hydrogen peroxide) → COCCC(=O)O + O=C(O)CCCl
Broken: C-C in COCCC(=O)C(=O)CCCl 314.4, O-O in OO (hydrogen peroxide) 209.5
Formed: C-O in COCCC(=O)O 459.0, C-O in O=C(O)CCCl 458.9
ΔH = 523.9 - 917.9 = -394.0 kJ/mol